Deprotonation enthalpies of CC(=O)C(=O)CS, calculated (gas phase, 298.15 K, machine-learned potential, ±1.8 kJ/mol)

{"ion_formed": "CC(=O)C(=O)C[S-]", "atom": "S", "deprotonation_enthalpy_kj_per_mol": 1407.1}
{"ion_formed": "CC(=O)C(=O)[CH-]S", "atom": "C", "deprotonation_enthalpy_kj_per_mol": 1429.6}
{"ion_formed": "[CH2-]C(=O)C(=O)CS", "atom": "C", "deprotonation_enthalpy_kj_per_mol": 1458.4}